**Electron affinities of radicals (computed, gas phase, 298.15 K, ±0.02 eV)**

radical,anion,electron affinity (eV)
COCOC(=O)[N]CC(N)=O,COCOC(=O)[N-]CC(N)=O,3.354
COCOC(=O)N[CH]C(N)=O,COCOC(=O)N[CH-]C(N)=O,1.539
COCOC(=O)NCC([NH])=O,COCOC(=O)NCC([NH-])=O,3.422
COCOC(=O)[N]CC1CC1,COCOC(=O)[N-]CC1CC1,2.876
COCOC(=O)[N]CC=O,COCOC(=O)[N-]CC=O,3.214
COCOC(=O)N[CH]C=O,COCOC(=O)N[CH-]C=O,1.884
COCOC(=O)[N]CCN,COCOC(=O)[N-]CCN,2.919
COCOC(=O)NCC[NH],COCOC(=O)NCC[NH-],1.359